Conformers (calculated, isolated molecules, atoms numbered as in the SMILES, hydrogens last, ±0.1 kcal/mol)

OCC/C=C/C=C\Oc1ccccc1:

conformer: shape | relative energy (kcal/mol)
1: H15-O1-C2-C3 -49°; O1-C2-C3-C4 64°; C2-C3-C4-C5 -103°; C4-C5-C6-C7 -177°; C6-C7-O8-C9 -154° | 0.00
2: H15-O1-C2-C3 -61°; O1-C2-C3-C4 -174°; C2-C3-C4-C5 -114°; C4-C5-C6-C7 -180°; C6-C7-O8-C9 -149° | 1.47
3: H15-O1-C2-C3 62°; O1-C2-C3-C4 -179°; C2-C3-C4-C5 -112°; C4-C5-C6-C7 -180°; C6-C7-O8-C9 150° | 1.61
4: H15-O1-C2-C3 -52°; O1-C2-C3-C4 -60°; C2-C3-C4-C5 119°; C4-C5-C6-C7 177°; C6-C7-O8-C9 153° | 1.97
5: H15-O1-C2-C3 -177°; O1-C2-C3-C4 66°; C2-C3-C4-C5 -122°; C4-C5-C6-C7 179°; C6-C7-O8-C9 152° | 2.12

OCC/C=C/C=C/c1ccco1:

1: H13-O1-C2-C3 -51°; O1-C2-C3-C4 64°; C2-C3-C4-C5 -107°; C4-C5-C6-C7 179°; C6-C7-C8-C9 178° | 0.00
2: H13-O1-C2-C3 175°; O1-C2-C3-C4 -65°; C2-C3-C4-C5 -121°; C4-C5-C6-C7 -180°; C6-C7-C8-C9 180° | 1.37
3: H13-O1-C2-C3 -179°; O1-C2-C3-C4 -177°; C2-C3-C4-C5 -116°; C4-C5-C6-C7 179°; C6-C7-C8-C9 179° | 1.44
4: H13-O1-C2-C3 -49°; O1-C2-C3-C4 66°; C2-C3-C4-C5 14°; C4-C5-C6-C7 180°; C6-C7-C8-C9 -180° | 1.44
5: H13-O1-C2-C3 52°; O1-C2-C3-C4 58°; C2-C3-C4-C5 -123°; C4-C5-C6-C7 -180°; C6-C7-C8-C9 -180° | 2.03

OCC/C=C\C=C/c1ccco1:

1: H13-O1-C2-C3 -54°; O1-C2-C3-C4 64°; C2-C3-C4-C5 -98°; C4-C5-C6-C7 -178°; C6-C7-C8-C9 179° | 0.00
2: H13-O1-C2-C3 -54°; O1-C2-C3-C4 66°; C2-C3-C4-C5 -95°; C4-C5-C6-C7 171°; C6-C7-C8-C9 -22° | 1.01
3: H13-O1-C2-C3 -180°; O1-C2-C3-C4 -176°; C2-C3-C4-C5 -106°; C4-C5-C6-C7 -179°; C6-C7-C8-C9 179° | 1.73
4: H13-O1-C2-C3 -66°; O1-C2-C3-C4 -174°; C2-C3-C4-C5 -109°; C4-C5-C6-C7 -179°; C6-C7-C8-C9 179° | 1.87
5: H13-O1-C2-C3 66°; O1-C2-C3-C4 -59°; C2-C3-C4-C5 -80°; C4-C5-C6-C7 168°; C6-C7-C8-C9 -23° | 2.29

OCC/C=C\C=C\c1ccco1:

1: H13-O1-C2-C3 -53°; O1-C2-C3-C4 64°; C2-C3-C4-C5 -100°; C4-C5-C6-C7 -178°; C6-C7-C8-C9 -179° | 0.00
2: H13-O1-C2-C3 178°; O1-C2-C3-C4 175°; C2-C3-C4-C5 102°; C4-C5-C6-C7 179°; C6-C7-C8-C9 178° | 1.52
3: H13-O1-C2-C3 -180°; O1-C2-C3-C4 -178°; C2-C3-C4-C5 -103°; C4-C5-C6-C7 -180°; C6-C7-C8-C9 0° | 2.71
4: H13-O1-C2-C3 66°; O1-C2-C3-C4 175°; C2-C3-C4-C5 108°; C4-C5-C6-C7 -180°; C6-C7-C8-C9 0° | 2.94
5: H13-O1-C2-C3 -170°; O1-C2-C3-C4 71°; C2-C3-C4-C5 -95°; C4-C5-C6-C7 -176°; C6-C7-C8-C9 6° | 3.05

OCC/C=C\C=C\c1cccs1:

1: H13-O1-C2-C3 -54°; O1-C2-C3-C4 64°; C2-C3-C4-C5 -98°; C4-C5-C6-C7 -178°; C6-C7-C8-C9 -177° | 0.00
2: H13-O1-C2-C3 -55°; O1-C2-C3-C4 65°; C2-C3-C4-C5 -96°; C4-C5-C6-C7 -179°; C6-C7-C8-C9 7° | 0.96
3: H13-O1-C2-C3 65°; O1-C2-C3-C4 -58°; C2-C3-C4-C5 -85°; C4-C5-C6-C7 179°; C6-C7-C8-C9 180° | 1.39
4: H13-O1-C2-C3 63°; O1-C2-C3-C4 -178°; C2-C3-C4-C5 -107°; C4-C5-C6-C7 -179°; C6-C7-C8-C9 -178° | 1.75
5: H13-O1-C2-C3 -67°; O1-C2-C3-C4 -61°; C2-C3-C4-C5 -126°; C4-C5-C6-C7 179°; C6-C7-C8-C9 179° | 1.93

OCC/C=C/C=C/c1ccncc1:

1: H14-O1-C2-C3 -53°; O1-C2-C3-C4 64°; C2-C3-C4-C5 -106°; C4-C5-C6-C7 180°; C6-C7-C8-C9 -180° | 0.00
2: H14-O1-C2-C3 177°; O1-C2-C3-C4 -63°; C2-C3-C4-C5 -122°; C4-C5-C6-C7 180°; C6-C7-C8-C9 -2° | 0.95